## Computed electron affinities of radicals (gas phase, 298.15 K, machine-learned potential, ±0.02 eV)

radical            anion               electron affinity (eV)
CC(C)CC([O])=CC=O  CC(C)CC([O-])=CC=O  2.956